Computed reaction thermochemistry (isolated molecules, 298.15 K, ±0.03 eV)

reaction	type	heat of reaction (eV)	Gibbs energy of reaction (eV)
Cc1ncccc1Cl + chlorine (ClCl) -> ClCc1ncccc1Cl + hydrogen chloride (Cl)	chlorination of a saturated carbon	-1.101	-1.076
Cc1ncccc1Cl + chlorine (ClCl) -> Cc1nc(Cl)ccc1Cl + hydrogen chloride (Cl)	chlorination of the aromatic ring	-1.313	-1.294
oxiranylcyclohexane (C1CCC(C2CO2)CC1) + chlorine (ClCl) -> ClC1(C2CO2)CCCCC1 + hydrogen chloride (Cl)	chlorination of a saturated carbon	-1.365	-1.314
oxiranylcyclohexane (C1CCC(C2CO2)CC1) + chlorine (ClCl) -> ClC1CCC(C2CO2)CC1 + hydrogen chloride (Cl)	chlorination of a saturated carbon	-1.399	-1.378
CSN1CCC(c2ccccc2)CC1 + nitric acid (O[N+](=O)[O-]) -> CSN1CCC(c2ccccc2[N+](=O)[O-])CC1 + water (O)	nitration of the aromatic ring with nitric acid	-1.331	-1.276
CSN1CCC(c2ccccc2)CC1 + chlorine (ClCl) -> ClCSN1CCC(c2ccccc2)CC1 + hydrogen chloride (Cl)	chlorination of a saturated carbon	-1.317	-1.299
O=C(Nc1cccnc1)NC1CC2CCCCC2O1 + chlorine (ClCl) -> O=C(Nc1ccc(Cl)nc1)NC1CC2CCCCC2O1 + hydrogen chloride (Cl)	chlorination of the aromatic ring	-1.123	-1.102
O=C(Nc1cccnc1)NC1CC2CCCCC2O1 + water (O) -> 3-aminopyridine (Nc1cccnc1) + O=C(O)NC1CC2CCCCC2O1	hydrolysis of the C(=O)-N bond	0.147	0.039
CCN1CCC(F)CC1 + chlorine (ClCl) -> CC(Cl)N1CCC(F)CC1 + hydrogen chloride (Cl)	chlorination of a saturated carbon	-1.560	-1.528
CCN1CCC(F)CC1 + methane (C) -> ethane (CC) + CN1CCC(F)CC1	exchange of groups with methane	0.145	0.115
O=CCOC(=O)C(O)Br + hydroxylamine (NO) -> O=C(OCC=NO)C(O)Br + water (O)	oxime formation	-0.593	-0.526
O=CCOC(=O)C(O)Br + methylamine (CN) -> CN=CCOC(=O)C(O)Br + water (O)	imine formation with methylamine	-0.254	-0.203